A relaxed molecule, calculated positions (Å). Atoms in no particular order

atom x y z
S1 1.291 0.524 -0.190
C2 -1.125 -0.124 0.978
H3 2.895 -1.133 -0.638
C4 -2.097 0.369 -0.089
C5 0.021 -0.705 0.141
O6 -1.881 -0.497 -1.222
O7 1.908 0.820 1.070
C8 -0.820 0.912 2.041
O9 -1.449 1.937 2.119
H10 -1.879 1.391 -0.380
H11 3.205 0.426 -1.454
H12 -3.138 0.274 0.201
C13 -0.679 -1.082 -1.164
H14 1.951 -0.684 -2.097
H15 0.517 -1.568 0.576
C16 2.453 -0.321 -1.206
H17 -0.039 0.656 2.770
H18 -1.566 -0.970 1.515
O19 0.673 1.570 -0.950
O20 -0.240 -1.793 -2.021

Bonds of each atom but hydrogen, with their lengths:
S1: C5 1.798, O7 1.434, C16 1.760, O19 1.433
C2: C4 1.525, C5 1.533, C8 1.515, H18 1.095
C4: C2 1.525, O6 1.442, H10 1.085, H12 1.085
C5: S1 1.798, C2 1.533, C13 1.528, H15 1.086
O6: C4 1.442, C13 1.338
O7: S1 1.434
C8: C2 1.515, O9 1.205, H17 1.099
O9: C8 1.205
C13: C5 1.528, O6 1.338, O20 1.197
C16: S1 1.760, H3 1.085, H11 1.089, H14 1.085
O19: S1 1.433
O20: C13 1.197

Double bonds: S1=O7, S1=O19, C8=O9, C13=O20

SMILES: CS(=O)(=O)[C@@H]1C(=O)OC[C@@H]1C=O

Atoms in the order of the SMILES: C16, S1, O7, O19, C5, C13, O20, O6, C4, C2, C8, O9